Deprotonation enthalpies of C#CC1NCC1CO, calculated (isolated molecules, 298.15 K, from a machine-learned potential, ±0.5 kcal/mol)

ion formed: atom, deprotonation enthalpy (kcal/mol)
C#CC1NCC1C[O-]: O, 366.2
[C-]#CC1NCC1CO: C, 368.2
C#CC1[N-]CC1CO: N, 375.1